# Calculated geometry (gas phase, Å, at the energy minimum)

18
C4H8BNO4
H 0.098 0.199 -1.580
O 2.524 -2.103 0.575
O 0.431 -2.623 -0.346
H -2.192 1.530 -1.336
O -1.502 2.202 -1.306
H 0.581 -0.038 1.432
C 0.896 -0.183 0.392
B 1.283 -1.707 0.188
H 1.789 0.433 0.265
H -1.687 -0.433 0.497
H 2.653 -3.045 0.441
H 0.323 2.399 -0.476
C -1.085 1.969 1.023
N -1.526 2.012 2.091
C -0.199 0.306 -0.536
C -0.565 1.781 -0.352
O -1.396 -0.471 -0.422
H -0.425 -2.230 -0.552

Structure: N#C[C@H](O)[C@H](O)CB(O)O